Relaxed molecules: calculated positions (Å); atoms in the order of the SMILES, hydrogens last

Positions:
C1 1.72 -1.06 2.10
C2 0.54 -0.32 1.54
O3 -0.40 -0.01 2.25
C4 0.59 0.01 0.07
C5 1.77 0.91 -0.34
C6 1.34 1.37 -1.74
C7 -0.15 1.69 -1.55
C8 -0.65 0.73 -0.48
O9 -1.60 -0.19 -1.06
P10 -2.23 -1.30 -0.14
O11 -1.33 -2.39 0.22
O12 -3.49 -1.71 -0.99
O13 -2.87 -0.53 1.08
H14 1.83 -2.00 1.56
H15 1.57 -1.26 3.16
H16 2.64 -0.49 1.95
H17 0.69 -0.95 -0.46
H18 1.84 1.76 0.33
H19 2.72 0.38 -0.33
H20 1.92 2.21 -2.10
H21 1.46 0.54 -2.44
H22 -0.26 2.72 -1.20
H23 -0.74 1.59 -2.46
H24 -1.16 1.26 0.33
H25 -3.56 -2.66 -1.04
H26 -2.18 -0.29 1.72

SMILES: CC(=O)[C@@H]1CCC[C@H]1OP(=O)(O)O


Positions:
C1 -2.92 1.84 -1.62
C2 -1.88 1.16 -1.13
C3 -0.64 1.79 -0.58
C4 -0.49 1.48 0.89
C5 0.39 0.63 1.42
C6 1.42 -0.14 0.63
C7 2.52 -0.69 1.52
O8 2.49 -0.74 2.72
C9 0.84 -1.33 -0.12
C10 1.13 -1.52 -1.41
C11 -0.03 -2.26 0.67
H12 -3.79 1.33 -2.00
H13 -2.91 2.92 -1.66
H14 -1.91 0.07 -1.10
H15 0.23 1.43 -1.13
H16 -0.69 2.87 -0.72
H17 -1.19 1.97 1.55
H18 0.39 0.46 2.49
H19 1.91 0.50 -0.10
H20 3.38 -1.10 0.96
H21 1.76 -0.83 -1.96
H22 0.75 -2.38 -1.94
H23 0.48 -2.62 1.56
H24 -0.93 -1.74 1.01
H25 -0.33 -3.11 0.06

SMILES: C=CC/C=C\[C@@H](C=O)C(=C)C